Conformers (calculated, gas phase, atoms numbered as in the SMILES, hydrogens last, ±0.4 kJ/mol)

C(/C=C\c1ccccc1)=C/Oc1ccccc1

conformer  shape                                                                           ΔE (kJ/mol)
1          C10-C1-C2-C3 174°; C2-C3-C4-C5 141°; C1-C10-O11-C12 150°; C10-O11-C12-C13 154°  0.0
2          C10-C1-C2-C3 -178°; C2-C3-C4-C5 40°; C1-C10-O11-C12 156°; C10-O11-C12-C13 -30°  0.6

C(=C/Oc1ccccc1)/C=C/c1ccccc1

conformer  shape                                                                            ΔE (kJ/mol)
1          C1-C2-O3-C4 150°; C2-O3-C4-C5 -28°; C2-C1-C10-C11 180°; C10-C11-C12-C13 4°       0.0
2          C1-C2-O3-C4 -153°; C2-O3-C4-C5 -153°; C2-C1-C10-C11 -179°; C10-C11-C12-C13 173°  0.0
3          C1-C2-O3-C4 -156°; C2-O3-C4-C5 -151°; C2-C1-C10-C11 -177°; C10-C11-C12-C13 7°    0.1